Calculated positions (Å), a relaxed molecule. Atoms in the order of the SMILES, hydrogens last

16
C5H10S
C -0.932 -0.070 1.549
C -0.453 0.439 0.191
C -1.563 0.308 -0.849
C 0.771 -0.309 -0.249
C 1.952 0.265 -0.481
S 3.436 -0.515 -0.998
H -0.161 0.044 2.308
H -1.820 0.472 1.873
H -1.191 -1.128 1.487
H -0.186 1.495 0.288
H -1.832 -0.741 -0.987
H -2.457 0.843 -0.531
H -1.247 0.703 -1.814
H 0.660 -1.382 -0.381
H 2.078 1.334 -0.355
H 2.946 -1.759 -1.052

Bonds of each atom but hydrogen, with their lengths:
C1: C2 1.527, H7 1.088, H8 1.090, H9 1.091
C2: C1 1.527, C3 1.527, C4 1.500, H10 1.094
C3: C2 1.527, H11 1.092, H12 1.089, H13 1.090
C4: C2 1.500, C5 1.333, H14 1.087
C5: C4 1.333, S6 1.754, H15 1.084
S6: C5 1.754, H16 1.338

Double bond: C4=C5

SMILES: CC(C)/C=C/S